# Geometry, computed (isolated molecules, Å, at the energy minimum)

## C[C@@H]1CSCCN[C@H]1/C=N/c1cc[nH]n1, C10H16N4S

Rotational constants (GHz): 1.416, 0.231, 0.210

31
C[C@@H]1CSCCN[C@H]1/C=N/c1cc[nH]n1 C10H16N4S
H 0.602 -1.667 0.303
N 0.178 1.624 3.281
C -0.445 -0.171 -0.521
H 2.596 1.614 5.462
H -1.705 -2.439 -0.521
H 0.780 -0.694 -3.077
C 2.121 0.486 3.586
N 0.673 -0.036 1.621
H -0.351 1.579 0.853
H 0.378 2.732 4.967
C -0.030 0.544 0.732
H -1.541 -0.284 -0.464
C 0.977 0.682 2.784
N 0.186 -1.476 -0.601
H -1.284 2.418 -0.928
H -1.589 -3.469 -2.719
C -0.121 -0.084 -3.039
H 0.826 1.171 -1.623
H -0.288 -3.491 -0.611
H 2.923 -0.208 3.419
C -1.209 1.836 -1.846
C 1.979 1.391 4.611
H -0.108 0.595 -3.892
N 0.814 2.040 4.389
H -2.190 1.405 -2.054
H 0.077 -2.923 -2.947
S -1.528 -1.197 -3.298
C -0.713 -2.556 -0.979
C -0.169 0.727 -1.746
H -0.962 2.525 -2.654
C -0.879 -2.676 -2.484

## C[C@@H]1CSCN([P@](C)CP(C)C)C1, C9H21NP2S

Rotational constants (GHz): 1.170, 0.254, 0.232

34
C[C@@H]1CSCN([P@](C)CP(C)C)C1 C9H21NP2S
H -1.636 0.193 -2.216
H 2.583 -2.363 -1.608
H -1.347 3.583 1.637
C -1.332 0.706 1.262
H 2.869 -3.032 0.011
H 0.830 2.275 1.414
H 0.995 -5.700 0.127
H -2.204 4.098 0.184
H 2.859 -4.096 -1.412
C 0.496 4.400 -0.217
H 1.402 4.285 -0.811
C 2.401 -3.217 -0.959
H 0.886 -1.914 1.054
P 0.593 -3.491 -0.794
N -0.139 0.694 0.465
H 1.240 -4.457 1.372
H -0.586 2.829 -1.217
H -2.239 -0.894 -0.955
H -0.400 -4.938 0.889
H -0.084 5.220 -0.638
S -2.632 1.822 0.633
H -1.289 -1.544 -2.302
H -1.776 -0.286 1.313
C -0.312 3.109 -0.196
H 0.792 4.684 0.795
C 0.614 -4.763 0.532
H -1.091 1.026 2.280
H 1.443 1.857 -0.188
H -0.825 -2.197 0.672
C 0.533 1.982 0.398
C 0.165 -2.020 0.238
C -1.404 -0.694 -1.629
P 0.185 -0.459 -0.743
C -1.593 3.302 0.608

## C[C@@H]1CSCN([Si@@](CCN)(CC(F)F)[C@@H](F)[P@](C)CCl)C1, C12H25ClF3N2PSSi

Rotational constants (GHz): 0.250, 0.167, 0.126

46
C[C@@H]1CSCN([Si@@](CCN)(CC(F)F)[C@@H](F)[P@](C)CCl)C1 C12H25ClF3N2PSSi
H 1.737 3.188 -3.037
H -4.246 -0.881 3.060
H 1.917 0.102 -2.274
H -0.013 -2.102 -4.872
H -2.981 0.027 3.888
H 1.995 2.847 1.590
C 0.493 -1.633 1.511
S -0.642 -3.040 1.651
N 1.207 2.507 -2.511
H 1.312 -1.975 0.881
C 2.484 0.985 0.559
H -1.430 -1.980 3.653
H -0.527 2.529 0.394
N -0.131 -0.453 0.947
C 0.599 3.118 -1.331
C -0.183 2.073 -0.537
H 3.046 1.495 -0.228
C -1.170 0.079 1.820
C -0.956 -2.287 -2.064
C 1.203 -0.489 -1.695
H -0.221 -3.077 -1.918
H -1.084 1.787 -1.089
H 0.883 -1.422 2.513
F 3.705 2.097 2.247
Si 0.791 0.519 -0.137
P -0.215 -0.793 -2.823
H 1.392 -2.379 -3.815
H -0.745 0.328 2.805
H 3.038 0.079 0.818
H 0.489 2.152 -3.133
C -3.392 -0.221 2.908
C -2.337 -0.883 2.032
H 1.408 3.517 -0.716
F 1.753 1.276 2.780
H -1.560 1.002 1.394
H -1.372 -2.028 -1.092
H -1.759 -2.647 -2.705
H -3.755 0.702 2.454
H -2.765 -1.118 1.054
C 0.694 -1.634 -4.191
H -2.694 -2.876 2.807
C 2.451 1.871 1.764
Cl 1.636 -0.444 -5.133
F 1.867 -1.694 -1.331
H -0.060 3.960 -1.569
C -1.863 -2.183 2.669